Bonds broken and formed, calculated (gas phase, 298.15 K, bond dissociation enthalpies in kcal/mol, ±0.5 kcal/mol):

O=C(O)CC(=O)OCS + [H][H] (hydrogen) → O=CO (formic acid) + CC(=O)OCS; broken C-C in O=C(O)CC(=O)OCS 86.0, H-H in [H][H] (hydrogen) 104.1; formed C-H in O=CO (formic acid) 98.4, C-H in CC(=O)OCS 98.5; ΔH 190.1 - 196.9 = -6.8 kcal/mol